Calculated conformers (gas phase, atoms numbered as in the SMILES, hydrogens last, from a machine-learned potential, ±0.4 kJ/mol)

**C[C@@H]1C[C@@](NO)(C(=O)CBr)O[C@@H]2OCO[C@@H]21**

| conformer | shape | relative energy (kJ/mol) |
| --- | --- | --- |
| 1 | C3-C4-N5-O6 177°; C4-N5-O6-H24 93°; C3-C4-C7-O8 -69°; C4-C7-C9-Br10 -73° | 0.0 |
| 2 | C3-C4-N5-O6 -180°; C4-N5-O6-H24 49°; C3-C4-C7-O8 104°; C4-C7-C9-Br10 96°; C1 on C2 equatorial; N5 on C4 equatorial; C7 on C4 axial; O13 on C12 equatorial; O15 on C16 axial; hydrogen bond O6-H···O11 2.17 Å | 2.7 |
| 3 | C3-C4-N5-O6 49°; C4-N5-O6-H24 114°; C3-C4-C7-O8 7°; C4-C7-C9-Br10 100° | 11.5 |
| 4 | C3-C4-N5-O6 174°; C4-N5-O6-H24 -137°; C3-C4-C7-O8 107°; C4-C7-C9-Br10 101°; C1 on C2 equatorial; N5 on C4 equatorial; C7 on C4 axial; O13 on C12 equatorial; O15 on C16 axial | 13.3 |
| 5 | C3-C4-N5-O6 -63°; C4-N5-O6-H24 -49°; C3-C4-C7-O8 117°; C4-C7-C9-Br10 102°; C1 on C2 equatorial; N5 on C4 equatorial; C7 on C4 axial; O13 on C12 equatorial; O15 on C16 axial; hydrogen bond O6-H···O11 2.17 Å | 15.0 |

**C[C@@H]1C[C@H](C(F)F)[C@H](CO)[C@H](NO)C1**

| conformer | shape | relative energy (kJ/mol) |
| --- | --- | --- |
| 1 | C3-C4-C5-F6 -175°; C4-C8-C9-O10 163°; C8-C9-O10-H26 -48°; C8-C11-N12-O13 -86°; C11-N12-O13-H29 96°; C1 on C2 equatorial; C5 on C4 equatorial; C9 on C8 axial; N12 on C11 equatorial; hydrogen bond O13-H···O10 1.89 Å | 0.0 |
| 2 | C3-C4-C5-F6 63°; C4-C8-C9-O10 -53°; C8-C9-O10-H26 83°; C8-C11-N12-O13 72°; C11-N12-O13-H29 -131°; C1 on C2 equatorial; C5 on C4 equatorial; C9 on C8 axial; N12 on C11 equatorial | 3.3 |
| 3 | C3-C4-C5-F6 177°; C4-C8-C9-O10 61°; C8-C9-O10-H26 169°; C8-C11-N12-O13 171°; C11-N12-O13-H29 -123°; C1 on C2 equatorial; C5 on C4 equatorial; C9 on C8 axial; N12 on C11 equatorial | 7.5 |
| 4 | C3-C4-C5-F6 -56°; C4-C8-C9-O10 -70°; C8-C9-O10-H26 -81°; C8-C11-N12-O13 -71°; C11-N12-O13-H29 -123°; C1 on C2 equatorial; C5 on C4 equatorial; C9 on C8 axial; N12 on C11 equatorial; hydrogen bond O10-H···O13 2.09 Å | 7.9 |
| 5 | C3-C4-C5-F6 -173°; C4-C8-C9-O10 148°; C8-C9-O10-H26 -73°; C8-C11-N12-O13 157°; C11-N12-O13-H29 127°; C1 on C2 equatorial; C5 on C4 equatorial; C9 on C8 axial; N12 on C11 equatorial | 9.2 |

**C[C@@H]1C[C@H](NO)[C@@H](CO)[C@@H](C(F)F)C1**

| conformer | shape | relative energy (kJ/mol) |
| --- | --- | --- |
| 1 | C3-C4-N5-O6 -58°; C4-N5-O6-H23 -99°; C4-C7-C8-O9 -70°; C7-C8-O9-H27 72°; C7-C10-C11-F12 175°; C1 on C2 equatorial; N5 on C4 equatorial; C8 on C7 equatorial; C11 on C10 axial; hydrogen bond O6-H···O9 2.25 Å | 0.0 |
| 2 | C3-C4-N5-O6 60°; C4-N5-O6-H23 123°; C4-C7-C8-O9 -74°; C7-C8-O9-H27 59°; C7-C10-C11-F12 51°; C1 on C2 equatorial; N5 on C4 equatorial; C8 on C7 equatorial; C11 on C10 axial | 5.4 |
| 3 | C3-C4-N5-O6 145°; C4-N5-O6-H23 103°; C4-C7-C8-O9 -71°; C7-C8-O9-H27 8°; C7-C10-C11-F12 -174°; C1 on C2 equatorial; N5 on C4 equatorial; C8 on C7 equatorial; C11 on C10 axial; hydrogen bond O6-H···O9 2.08 Å | 6.7 |
| 4 | C3-C4-N5-O6 58°; C4-N5-O6-H23 124°; C4-C7-C8-O9 175°; C7-C8-O9-H27 169°; C7-C10-C11-F12 62°; C1 on C2 equatorial; N5 on C4 equatorial; C8 on C7 equatorial; C11 on C10 axial | 8.5 |
| 5 | C3-C4-N5-O6 56°; C4-N5-O6-H23 126°; C4-C7-C8-O9 -178°; C7-C8-O9-H27 -170°; C7-C10-C11-F12 -67°; C1 on C2 equatorial; N5 on C4 equatorial; C8 on C7 equatorial; C11 on C10 axial | 15.9 |

**C[C@@H]1C[C@H](NO)C[C@H]1C#N**

| conformer | shape | relative energy (kJ/mol) |
| --- | --- | --- |
| 1 | C3-C4-N5-O6 168°; C4-N5-O6-H19 129° | 0.0 |
| 2 | C3-C4-N5-O6 72°; C4-N5-O6-H19 -128° | 2.9 |
| 3 | C3-C4-N5-O6 -54°; C4-N5-O6-H19 -129° | 3.1 |
| 4 | C3-C4-N5-O6 55°; C4-N5-O6-H19 125° | 8.2 |

**C[C@@H]1C[C@H](NO)c2ccccc2[C@@]1(C)P(C)C**

| conformer | shape | relative energy (kJ/mol) |
| --- | --- | --- |
| 1 | C3-C4-N5-O6 55°; C4-N5-O6-H26 126°; C12-C13-P15-C16 -63° | 0.0 |
| 2 | C3-C4-N5-O6 -52°; C4-N5-O6-H26 -114°; C12-C13-P15-C16 37° | 0.5 |
| 3 | C3-C4-N5-O6 161°; C4-N5-O6-H26 -123°; C12-C13-P15-C16 160° | 4.9 |
| 4 | C3-C4-N5-O6 -73°; C4-N5-O6-H26 123°; C12-C13-P15-C16 -65° | 6.2 |
| 5 | C3-C4-N5-O6 76°; C4-N5-O6-H26 -127°; C12-C13-P15-C16 149° | 7.4 |

**C[C@@H]1C[C@H](NO)c2ccccc2[C@]1(C)P(C)C**

| conformer | shape | relative energy (kJ/mol) |
| --- | --- | --- |
| 1 | C3-C4-N5-O6 73°; C4-N5-O6-H26 -122°; C12-C13-P15-C16 78° | 0.0 |
| 2 | C3-C4-N5-O6 -74°; C4-N5-O6-H26 126°; C12-C13-P15-C16 82° | 3.6 |
| 3 | C3-C4-N5-O6 53°; C4-N5-O6-H26 128°; C12-C13-P15-C16 149° | 3.7 |
| 4 | C3-C4-N5-O6 -56°; C4-N5-O6-H26 -114°; C12-C13-P15-C16 147° | 4.8 |
| 5 | C3-C4-N5-O6 155°; C4-N5-O6-H26 -123°; C12-C13-P15-C16 78° | 6.0 |